**Conformers (calculated, gas phase, atoms numbered as in the SMILES, hydrogens last, ±0.1 kcal/mol)**

COC(=O)N[C@]1(N(C)[C@@H](C(N)=O)S(=O)(=O)CO)CC[C@@H](C=O)C1

conformer	shape	relative energy (kcal/mol)
1	C1-O2-C3-O4 0°; O2-C3-N5-C6 -177°; C3-N5-C6-N7 -62°; N5-C6-N7-C8 167°; C6-N7-C9-C10 147°; hydrogen bond N11-H···O4 2.06 Å; hydrogen bond O17-H···O12 1.83 Å	0.00
2	C1-O2-C3-O4 -4°; O2-C3-N5-C6 170°; C3-N5-C6-N7 74°; N5-C6-N7-C8 -170°; C6-N7-C9-C10 84°; hydrogen bond N11-H···O14 2.08 Å; hydrogen bond O17-H···O4 1.78 Å	0.50
3	C1-O2-C3-O4 -1°; O2-C3-N5-C6 163°; C3-N5-C6-N7 -91°; N5-C6-N7-C8 46°; C6-N7-C9-C10 82°; hydrogen bond N5-H···O12 1.99 Å; hydrogen bond N11-H···O14 2.03 Å; hydrogen bond O17-H···N7 2.07 Å	1.50
4	C1-O2-C3-O4 0°; O2-C3-N5-C6 176°; C3-N5-C6-N7 59°; N5-C6-N7-C8 69°; C6-N7-C9-C10 143°; hydrogen bond N11-H···O4 1.94 Å	1.88
5	C1-O2-C3-O4 3°; O2-C3-N5-C6 166°; C3-N5-C6-N7 -70°; N5-C6-N7-C8 74°; C6-N7-C9-C10 -69°; hydrogen bond N5-H···O17 1.93 Å	5.58

COC(=O)N[C@]12CCS[C@H](NN)[C@H]1C[C@H]2NC(=O)c1ccncn1

conformer	shape	relative energy (kcal/mol)
1	C1-O2-C3-O4 0°; O2-C3-N5-C6 -171°; C3-N5-C6-C7 -75°; S9-C10-N11-N12 55°; C10-N11-N12-H35 -34°; hydrogen bond N16-H···O4 2.29 Å	0.00
2	C1-O2-C3-O4 0°; O2-C3-N5-C6 -172°; C3-N5-C6-C7 -75°; S9-C10-N11-N12 55°; C10-N11-N12-H35 84°; hydrogen bond N16-H···O4 2.28 Å	0.01
3	C1-O2-C3-O4 -1°; O2-C3-N5-C6 167°; C3-N5-C6-C7 152°; S9-C10-N11-N12 164°; C10-N11-N12-H35 119°; N5 on C6 axial; C15 on C6 axial; N11 on C10 axial; C14 on C13 axial; hydrogen bond N5-H···O18 2.29 Å; hydrogen bond N12-H···O4 2.19 Å	2.08
4	C1-O2-C3-O4 -2°; O2-C3-N5-C6 171°; C3-N5-C6-C7 -64°; S9-C10-N11-N12 61°; C10-N11-N12-H35 -32°	2.84
5	C1-O2-C3-O4 -1°; O2-C3-N5-C6 -171°; C3-N5-C6-C7 46°; S9-C10-N11-N12 166°; C10-N11-N12-H35 89°; hydrogen bond N5-H···O18 2.30 Å	4.62

COC(=O)N[C@]12CCS[C@H](NN)[C@H]1C[C@@H]2NC(=O)c1ccncn1

conformer	shape	relative energy (kcal/mol)
1	C1-O2-C3-O4 -2°; O2-C3-N5-C6 171°; C3-N5-C6-C7 -64°; S9-C10-N11-N12 -69°; C10-N11-N12-H35 76°; hydrogen bond N16-H···N24 2.16 Å	0.00
2	C1-O2-C3-O4 0°; O2-C3-N5-C6 -172°; C3-N5-C6-C7 63°; S9-C10-N11-N12 51°; C10-N11-N12-H35 -78°	0.52
3	C1-O2-C3-O4 -2°; O2-C3-N5-C6 -179°; C3-N5-C6-C7 -59°; S9-C10-N11-N12 64°; C10-N11-N12-H35 84°	0.61
4	C1-O2-C3-O4 -2°; O2-C3-N5-C6 -178°; C3-N5-C6-C7 -60°; S9-C10-N11-N12 68°; C10-N11-N12-H35 156°	1.08
5	C1-O2-C3-O4 -3°; O2-C3-N5-C6 168°; C3-N5-C6-C7 -61°; S9-C10-N11-N12 69°; C10-N11-N12-H35 158°	1.60